# Computed tautomeric equilibria (gas phase, 298.15 K, from a machine-learned potential, ±0.2 kcal/mol)

tautomer A: tautomer B, ΔH (A to B) (kcal/mol), ΔG (A to B) (kcal/mol)
N=CCC=N: N=CC=CN, -9.5, -8.9